# Vibrations, calculated (isolated molecules, harmonic)

## N#CCN[C@H](C(=O)O)C1CC1, C7H10N2O2

Harmonic vibrations (cm^-1): 39, 49, 79, 113, 162, 187, 220, 302, 326, 361, 364, 413, 523, 561, 601, 660, 713, 778, 784, 836, 883, 900, 906, 937, 988, 1010, 1062, 1089, 1108, 1139, 1184, 1188, 1205, 1214, 1227, 1294, 1316, 1330, 1372, 1410, 1430, 1477, 1478, 1512, 1522, 1810, 2281, 2927, 3082, 3131, 3140, 3156, 3171, 3231, 3248, 3542, 3767
Zero-point energy: 4.633 eV
Entropy at 298.15 K (vibrations below 60 cm^-1 counted as 60): 436.2 J/(mol K)
Rotational constants (GHz): 1.352, 0.901, 0.659

## N#CCN[C@H](C(=O)O)[N+](=O)[O-], C4H5N3O4

Harmonic vibrations (cm^-1): 39, 48, 56, 98, 141, 155, 212, 288, 318, 355, 405, 462, 529, 564, 615, 656, 716, 745, 821, 881, 913, 978, 1002, 1121, 1200, 1224, 1278, 1304, 1329, 1374, 1397, 1416, 1503, 1535, 1630, 1853, 2308, 3039, 3096, 3146, 3557, 3770
Zero-point energy: 2.981 eV
Entropy at 298.15 K (vibrations below 60 cm^-1 counted as 60): 439.4 J/(mol K)
Rotational constants (GHz): 1.708, 0.697, 0.570

## N#CCN[C@H](CC(=O)O)C(=O)O, C6H8N2O4

Harmonic vibrations (cm^-1): 40, 46, 55, 87, 110, 131, 161, 255, 290, 328, 344, 359, 481, 502, 526, 558, 602, 613, 661, 675, 732, 787, 834, 881, 900, 930, 1022, 1052, 1124, 1175, 1193, 1196, 1241, 1294, 1301, 1328, 1370, 1380, 1399, 1429, 1459, 1476, 1522, 1810, 1812, 2285, 3055, 3062, 3080, 3121, 3134, 3570, 3769, 3774
Zero-point energy: 4.112 eV
Entropy at 298.15 K (vibrations below 60 cm^-1 counted as 60): 462.1 J/(mol K)
Rotational constants (GHz): 1.684, 0.613, 0.526